## Computed effects of one substituent (gas phase, 298.15 K, ±0.02 eV)

### Bond dissociation enthalpy

substituent: molecule | product | bond dissociation enthalpy (eV)
- methylsulfonyloxy: COCC(O)COS(C)(=O)=O | [CH2]OC + CS(=O)(=O)OC[CH]O | 3.510
- acetyl: COCC(O)CC(C)=O | [CH2]OC + CC(=O)C[CH]O | 3.624
- trifluoromethyl: COCC(O)CC(F)(F)F | [CH2]OC + O[CH]CC(F)(F)F | 3.663
- phosphono: COCC(O)CP(=O)(O)O | [CH2]OC + O=P(O)(O)C[CH]O | 3.673
- phenyl: COCC(O)Cc1ccccc1 | [CH2]OC + O[CH]Cc1ccccc1 | 3.680

- methyl: Cc1ccc2cccc(S(C)(=O)=O)c2c1 | Cc1[c]cc2cccc(S(C)(=O)=O)c2c1 + [H] | 4.892
- carbamoyl: CS(=O)(=O)c1cccc2ccc(C(N)=O)cc12 | CS(=O)(=O)c1cccc2c[c]c(C(N)=O)cc12 + [H] | 4.910
- acetyl: CC(=O)c1ccc2cccc(S(C)(=O)=O)c2c1 | CC(=O)c1[c]cc2cccc(S(C)(=O)=O)c2c1 + [H] | 4.933
- hydroxy: CS(=O)(=O)c1cccc2ccc(O)cc12 | CS(=O)(=O)c1cccc2c[c]c(O)cc12 + [H] | 4.970
- methylsulfonyl: CS(=O)(=O)c1ccc2cccc(S(C)(=O)=O)c2c1 | CS(=O)(=O)c1[c]cc2cccc(S(C)(=O)=O)c2c1 + [H] | 4.991

### Proton affinity

substituent: molecule | product | proton affinity (eV)
- propargyl: C#CCC(=O)CS(C)(=O)=O | C#CCC(=[OH+])CS(C)(=O)=O | 8.399
- acetoxy: CC(=O)OC(=O)CS(C)(=O)=O | CC(=O)OC(=[OH+])CS(C)(=O)=O | 8.542
- ethyl: CCC(=O)CS(C)(=O)=O | CCC(=[OH+])CS(C)(=O)=O | 8.561
- phenyl: CS(=O)(=O)CC(=O)c1ccccc1 | CS(=O)(=O)CC(=[OH+])c1ccccc1 | 8.915
- 4-methylphenyl: Cc1ccc(C(=O)CS(C)(=O)=O)cc1 | Cc1ccc(C(=[OH+])CS(C)(=O)=O)cc1 | 9.057